Computed conformers (isolated molecules, atoms numbered as in the SMILES, hydrogens last, from a machine-learned potential, ±0.004 eV)

Cc1ccc(/N=C/C=C/F)cc1

conformer	shape	relative energy (eV)
1	C4-C5-N6-C7 -43°; N6-C7-C8-C9 180°	0.000
2	C4-C5-N6-C7 -139°; N6-C7-C8-C9 10°	0.088

Cc1ccc(/N=C/C=C\F)cc1

conformer	shape	relative energy (eV)
1	C4-C5-N6-C7 -141°; N6-C7-C8-C9 -179°	0.000
2	C4-C5-N6-C7 -139°; N6-C7-C8-C9 4°	0.188

Cc1ccc(/N=C\C=C/F)cc1

conformer	shape	relative energy (eV)
1	C4-C5-N6-C7 -116°; N6-C7-C8-C9 -178°	0.000
2	C4-C5-N6-C7 -115°; N6-C7-C8-C9 -178°	0.001
3	C4-C5-N6-C7 -119°; N6-C7-C8-C9 -177°	0.001

Cc1ccc(/N=C\C=C\F)cc1

conformer	shape	relative energy (eV)
1	C4-C5-N6-C7 82°; N6-C7-C8-C9 -180°	0.000
2	C4-C5-N6-C7 -90°; N6-C7-C8-C9 -1°	0.123

Cc1ccc(/N=C/C=C/O)cc1

conformer	shape	relative energy (eV)
1	C4-C5-N6-C7 43°; N6-C7-C8-C9 -179°; C8-C9-O10-H21 -1°	0.000
2	C4-C5-N6-C7 42°; N6-C7-C8-C9 6°; C8-C9-O10-H21 1°	0.105
3	C4-C5-N6-C7 -92°; N6-C7-C8-C9 -180°; C8-C9-O10-H21 -180°	0.123

Cc1ccc(/N=C\C=C\O)cc1

conformer	shape	relative energy (eV)
1	C4-C5-N6-C7 -91°; N6-C7-C8-C9 -179°; C8-C9-O10-H21 0°	0.000
2	C4-C5-N6-C7 -92°; N6-C7-C8-C9 180°; C8-C9-O10-H21 180°	0.062
3	C4-C5-N6-C7 91°; N6-C7-C8-C9 0°; C8-C9-O10-H21 180°	0.174
4	C4-C5-N6-C7 91°; N6-C7-C8-C9 0°; C8-C9-O10-H21 -180°	0.177